Geometry and vibrations (calculated, gas phase, Å, at the energy minimum)

CN[C@@H]1[C@@H](Cl)[C@]2(N(Cc3ccccn3)C(C)C)[C@H](F)CCCC[C@H]12, C19H29ClFN3

53
CN[C@@H]1[C@@H](Cl)[C@]2(N(Cc3ccccn3)C(C)C)[C@H](F)CCCC[C@H]12 C19H29ClFN3
H -2.3987 -1.8380 2.0143
C -1.0307 3.6921 1.0582
H -4.5817 0.7579 -0.4611
H -0.0016 -2.3185 2.1428
C -0.6668 -1.3885 -0.9906
H -0.4902 -4.1193 -0.2623
H 1.3252 2.8066 -0.7656
C 0.5489 1.0112 0.0253
H 2.3041 2.1963 0.5277
C 2.6384 1.2001 -1.3747
H 2.0248 0.5354 -1.9905
H -0.2712 2.8445 2.7397
H -0.7982 3.7029 -0.0068
C 2.1528 -1.0808 0.5793
H 3.0657 1.9330 -2.0596
H 1.1216 -3.6163 0.2733
H 0.0809 -4.5496 1.3372
C 0.0903 -3.7580 0.5878
C -0.2177 1.4497 1.2990
C 3.4154 -0.2439 0.6065
H -2.1308 -3.5934 2.1032
C 0.5895 0.4131 2.0510
C -3.7718 1.1420 -2.4143
H 3.3482 0.5039 1.3966
H -4.5888 1.7767 -2.7240
N -2.7863 -0.2116 -0.6871
C -0.5112 -2.4894 1.2021
H -2.5563 -2.8264 0.5685
H -2.6628 1.2896 -4.2542
H -0.0784 0.9272 -0.8555
H -0.8289 -0.1759 -3.4175
H -2.0749 3.3746 1.1669
C -1.9901 -2.7001 1.4927
H -1.2560 1.1085 1.2187
H 1.5407 0.8364 2.3637
N -0.3374 -1.2526 0.4137
C 3.7758 0.4069 -0.7263
Cl -0.1483 -0.2524 3.5253
H 2.1385 -1.6899 -0.3310
H 4.6216 1.0731 -0.5489
H 4.1286 -0.3604 -1.4187
C -2.7039 0.8687 -3.2594
N -0.0884 2.8171 1.7434
H 0.2114 -1.2699 -1.6394
F 2.2581 -1.9780 1.6533
C -1.6848 0.0516 -2.7955
C 0.7935 -0.3845 0.7239
H -0.9291 4.7081 1.4331
H 4.2196 -0.9205 0.8969
H -1.0220 -2.4045 -1.1641
C -3.7638 0.5747 -1.1469
C 1.7361 1.8856 -0.3492
C -1.7592 -0.4651 -1.5004

Harmonic vibrations (cm^-1): 27, 31, 40, 51, 80, 88, 100, 102, 124, 138, 143, 167, 177, 189, 196, 215, 222, 230, 250, 255, 270, 276, 296, 299, 335, 362, 381, 394, 407, 422, 448, 465, 480, 520, 530, 550, 593, 606, 621, 643, 655, 720, 757, 766, 775, 809, 827, 841, 845, 848, 889, 899, 928, 931, 948, 950, 955, 962, 977, 985, 1008, 1010, 1013, 1033, 1041, 1057, 1068, 1075, 1092, 1105, 1116, 1122, 1135, 1145, 1153, 1155, 1163, 1165, 1195, 1204, 1207, 1214, 1224, 1238, 1244, 1252, 1259, 1267, 1272, 1299, 1305, 1312, 1324, 1341, 1349, 1351, 1356, 1376, 1382, 1391, 1395, 1402, 1406, 1413, 1416, 1419, 1435, 1462, 1464, 1472, 1473, 1482, 1490, 1492, 1496, 1502, 1505, 1510, 1512, 1513, 1517, 1522, 1619, 1636, 2974, 2981, 3013, 3014, 3022, 3030, 3035, 3037, 3049, 3058, 3070, 3074, 3083, 3084, 3089, 3098, 3101, 3102, 3119, 3124, 3134, 3135, 3138, 3163, 3167, 3176, 3194, 3211, 3507
Zero-point energy: 12.556 eV
Entropy at 298.15 K (vibrations below 60 cm^-1 counted as 60): 674.5 J/(mol K)
Rotational constants (GHz): 0.267, 0.198, 0.181

CC(C)(C)[C@@](O)(C#N)CS, C7H13NOS

23
CC(C)(C)[C@@](O)(C#N)CS C7H13NOS
H -1.2682 -2.3720 -0.9769
C -0.4797 -0.6263 0.0010
H -0.1214 2.0935 0.8338
H -1.9515 0.6694 -0.9542
H 2.6184 0.2489 -0.1810
C -0.3151 -1.3423 1.3410
H -2.6248 -0.6183 0.0413
H 0.8522 1.0008 1.8310
H -0.4390 -0.6665 2.1868
H 0.4867 -2.2110 -1.1262
S 2.2459 2.5035 0.7011
H -0.5841 -1.1949 -2.0983
H -1.0839 -2.1100 1.4253
N 0.4143 1.6213 -2.5266
C -1.8179 0.1109 -0.0275
C 0.6969 0.3655 -0.2152
H 0.6585 -1.8221 1.4128
O 1.8885 -0.3836 -0.2232
H -1.9256 0.7975 0.8118
C 0.5300 1.0448 -1.5304
C -0.4530 -1.6637 -1.1229
C 0.7667 1.4688 0.8530
H 1.9060 3.0857 -0.4565

Harmonic vibrations (cm^-1): 60, 100, 142, 154, 195, 226, 255, 257, 282, 298, 312, 329, 359, 375, 438, 444, 468, 511, 575, 602, 694, 749, 819, 835, 942, 956, 959, 971, 1010, 1042, 1046, 1117, 1149, 1249, 1261, 1275, 1286, 1293, 1392, 1404, 1408, 1436, 1462, 1490, 1496, 1499, 1515, 1516, 1532, 2277, 2692, 3036, 3041, 3044, 3091, 3110, 3113, 3116, 3118, 3137, 3140, 3158, 3715
Zero-point energy: 5.206 eV
Entropy at 298.15 K (vibrations below 60 cm^-1 counted as 60): 442.5 J/(mol K)
Rotational constants (GHz): 1.633, 0.860, 0.742

O=C(Nc1ncccn1)c1csnn1, C7H5N5OS

19
O=C(Nc1ncccn1)c1csnn1 C7H5N5OS
H 1.1586 0.6355 -4.1299
N 1.2729 0.2627 1.4207
C 0.4340 0.2225 -1.3733
H 2.5287 0.5057 3.0238
C 0.5674 -0.1085 3.6732
N -1.6633 -0.2801 -2.6327
H -1.4984 -0.7152 3.8423
H 0.7867 -0.1238 4.7289
H -1.2844 -0.3331 -0.4403
N -2.1956 -0.3461 -3.8004
C -0.6894 -0.4335 3.1811
O 1.5960 0.5513 -1.3982
C 0.1554 0.3313 -3.8866
C 1.5221 0.2369 2.7310
N -0.9726 -0.4185 1.8828
C -0.3519 0.0944 -2.6363
N -0.3239 -0.0735 -0.2668
C 0.0355 -0.0689 1.0740
S -1.0780 0.0609 -4.9932

Harmonic vibrations (cm^-1): 25, 41, 80, 83, 171, 193, 230, 280, 359, 407, 486, 503, 533, 583, 636, 642, 643, 708, 769, 774, 808, 822, 839, 862, 900, 903, 994, 1006, 1006, 1008, 1086, 1102, 1117, 1202, 1235, 1288, 1303, 1334, 1362, 1446, 1478, 1522, 1566, 1623, 1636, 1782, 3180, 3183, 3229, 3270, 3576
Zero-point energy: 3.460 eV
Entropy at 298.15 K (vibrations below 60 cm^-1 counted as 60): 446.6 J/(mol K)
Rotational constants (GHz): 2.327, 0.275, 0.246

CCCOCOCc1ccc(Cl)cc1, C11H15ClO2

29
CCCOCOCc1ccc(Cl)cc1 C11H15ClO2
H 1.6389 -0.3625 -2.4072
C -1.2693 -1.1255 -0.0214
H -1.9699 2.4935 3.8571
C 0.0269 0.9826 1.5513
Cl -1.6724 5.0226 2.6150
H 0.9659 -3.2305 -3.2461
H 0.0230 -1.8096 -3.6648
O -0.6063 -1.1103 -1.2477
O -0.4128 -1.3671 1.0648
C -0.2044 3.3485 1.0900
C 1.9164 -1.3635 -2.7323
H -1.0391 0.2678 3.2688
C -0.1011 -2.3873 -1.6200
C -1.0205 3.4721 2.2037
H 1.2297 -0.7308 2.0156
C 0.5928 -0.3698 1.2100
H -2.0094 -1.9274 0.0190
C 0.3108 2.0961 0.7682
H 2.4692 -1.2752 -3.6660
C -1.3298 2.3717 2.9960
H 1.1905 -0.3015 0.2987
C -0.8009 1.1329 2.6648
H -1.7486 -0.1497 0.0681
H 0.9366 1.9867 -0.1079
H -0.9402 -3.0792 -1.7498
H 2.5870 -1.7889 -1.9845
H 0.0168 4.2151 0.4851
C 0.6801 -2.2338 -2.9042
H 0.5403 -2.7765 -0.8241

Harmonic vibrations (cm^-1): 10, 23, 39, 41, 83, 133, 144, 204, 214, 276, 280, 309, 348, 365, 384, 414, 455, 484, 543, 638, 642, 674, 734, 766, 817, 845, 853, 896, 922, 946, 956, 966, 985, 1014, 1037, 1081, 1097, 1118, 1122, 1129, 1158, 1182, 1194, 1207, 1237, 1278, 1283, 1309, 1315, 1334, 1345, 1382, 1397, 1415, 1424, 1438, 1448, 1487, 1502, 1505, 1516, 1518, 1529, 1531, 1624, 1648, 3002, 3035, 3038, 3041, 3047, 3053, 3086, 3096, 3106, 3113, 3126, 3181, 3188, 3212, 3213
Zero-point energy: 6.616 eV
Entropy at 298.15 K (vibrations below 60 cm^-1 counted as 60): 505.3 J/(mol K)
Rotational constants (GHz): 1.454, 0.230, 0.216

CC(=O)/C=C(/C)CCl, C6H9ClO

17
CC(=O)/C=C(/C)CCl C6H9ClO
H -1.3097 -0.9104 -0.3073
O 1.9055 -0.7762 -0.9368
H 1.8724 0.8835 0.4135
C 1.0856 1.1592 1.1000
C -1.3640 0.8145 1.6829
C 0.1861 -1.5959 -2.3592
H 1.0129 -1.8590 -3.0104
H -1.0907 0.7019 2.7334
H -2.2255 0.1849 1.4748
C -0.2024 0.4536 0.8087
H -0.3672 -2.4939 -2.0815
Cl 0.8692 2.9393 0.9855
H -1.6424 1.8571 1.5371
C -0.3314 -0.4652 -0.1635
C 0.7110 -0.9178 -1.1193
H -0.5084 -0.9370 -2.8807
H 1.3990 0.9612 2.1228

Harmonic vibrations (cm^-1): 29, 43, 123, 133, 187, 203, 230, 321, 366, 427, 522, 586, 635, 740, 840, 856, 916, 934, 980, 1044, 1055, 1062, 1171, 1202, 1276, 1288, 1389, 1402, 1419, 1473, 1481, 1484, 1496, 1501, 1683, 1748, 3039, 3043, 3091, 3109, 3112, 3140, 3154, 3168, 3210
Zero-point energy: 3.739 eV
Entropy at 298.15 K (vibrations below 60 cm^-1 counted as 60): 407.3 J/(mol K)
Rotational constants (GHz): 2.817, 0.925, 0.771

CC(=O)/C=C(\C)CCl, C6H9ClO

17
CC(=O)/C=C(\C)CCl C6H9ClO
H 1.8156 1.9978 -1.2204
H -1.4619 -2.4336 -1.3821
H 2.5035 0.9497 0.8807
H 0.0908 2.0353 -1.6558
H -1.0471 0.1885 -1.1955
C 1.5261 0.5394 1.1346
H 1.1681 1.0769 2.0133
Cl 0.5980 3.4482 0.1520
C 0.5754 0.7420 -0.0028
C -1.8229 -2.1863 -0.3835
O -0.3452 -1.6833 1.4138
C -0.4385 -0.0748 -0.3378
H 1.6104 -0.5069 1.4036
H -2.0150 -3.0938 0.1793
H -2.7488 -1.6228 -0.5049
C 0.7985 1.9640 -0.8370
C -0.8070 -1.3403 0.3424

Harmonic vibrations (cm^-1): 34, 42, 61, 128, 142, 222, 233, 340, 352, 447, 517, 591, 646, 734, 832, 868, 908, 958, 980, 1039, 1052, 1058, 1184, 1201, 1248, 1297, 1389, 1401, 1431, 1473, 1477, 1485, 1487, 1494, 1680, 1751, 3042, 3046, 3084, 3107, 3111, 3152, 3158, 3167, 3174
Zero-point energy: 3.733 eV
Entropy at 298.15 K (vibrations below 60 cm^-1 counted as 60): 414.3 J/(mol K)
Rotational constants (GHz): 3.887, 0.756, 0.683